**Calculated electron affinities of radicals (gas phase, 298.15 K, ±0.4 kcal/mol)**

{"radical": "[NH]CC(Cl)CS", "anion": "[NH-]CC(Cl)CS", "electron_affinity_kcal_per_mol": 33.8}
{"radical": "O=C[C]1CCCOCC1", "anion": "O=C[C-]1CCCOCC1", "electron_affinity_kcal_per_mol": 39.9}
{"radical": "[O]C1CCN(Cl)CC1", "anion": "[O-]C1CCN(Cl)CC1", "electron_affinity_kcal_per_mol": 54.1}
{"radical": "FC(F)C1=CC([S])C1", "anion": "FC(F)C1=CC([S-])C1", "electron_affinity_kcal_per_mol": 56.5}
{"radical": "NCC(Cl)C[S]", "anion": "NCC(Cl)C[S-]", "electron_affinity_kcal_per_mol": 58.0}
{"radical": "C=CC(C[O])CO", "anion": "C=CC(C[O-])CO", "electron_affinity_kcal_per_mol": 62.3}
{"radical": "[O]N=Cc1cnns1", "anion": "[O-]N=Cc1cnns1", "electron_affinity_kcal_per_mol": 66.0}
{"radical": "O=C[S]", "anion": "O=C[S-]", "electron_affinity_kcal_per_mol": 70.1}